**Computed isomers (isolated molecules, 298.15 K)**

C2H4N2O2 (±1.2 kJ/mol):

isomer	ΔH relative to the lowest isomer listed (kJ/mol)
NC(=O)/C=N/O	220.6
NC(=O)NC=O	0.0

C9H16N2O2 (±2 kJ/mol):

isomer	ΔH relative to the lowest isomer listed (kJ/mol)
CC(=O)ON1CCN(C2CC2)CC1	147.5
CC(=O)NN1CCO[C@@H](C2CC2)C1	89.0
CC(=O)N[C@@H]1CN(C2CC2)CCO1	9.1
COC(=O)N1CCN(C2CC2)CC1	0.0

C14H19NO2 (±3 kJ/mol):

isomer	ΔH relative to the lowest isomer listed (kJ/mol)
CCCO[C@@]1(/C=N/O)CCc2cc(C)ccc21	224.2
CO[C@@]12CC[C@@H](Oc3ccccc3)CC[C@@H]1N2	218.1
COC1(/C=N/c2cccc(O)c2)CCCCC1	125.6
c1ccc(N[C@@H]2OCC[C@H]3CCCO[C@@H]32)cc1	91.3
O=C(c1ccc(CCO)cn1)C1CCCCC1	55.0
O=C(N[C@@H]1CCC[C@H](CO)C1)c1ccccc1	0.0